Binding of pairs of molecules (computed, isolated molecules, best geometry found, against the relaxed molecules far apart, machine-learned potential, ±0.004 eV)

| pair | energy gained on contact (eV) | closest contact |
| --- | --- | --- |
| CCCC=O with formaldehyde (C=O) | 0.178 | H···O 2.68 Å |
| C#CC[C@@H]1CO1 with methyl formate (COC=O) | 0.216 | H···O 2.39 Å |
| dimethyl ether (COC) with cyclopentane (C1CCCC1) | 0.118 | H···H 2.44 Å |
| Cl[C@@H]1CCN=N1 with c1cnc[nH]1 | 0.301 | N···H 2.11 Å |
| C=NCC=O with acetic acid (CC(=O)O) | 0.430 | O···H 1.80 Å |
| N/C=C/Br with acetone (CC(C)=O) | 0.297 | H···O 2.20 Å |
| CO[SiH2]P(C)C with tetrahydrofuran (C1CCOC1) | 0.184 | H···H 2.44 Å |
| O[C@@H]1C=COC1 with furan (c1ccoc1) | 0.205 | H···C 2.47 Å |
| NS(=O)(=O)C[SiH3] with methanethiol (CS) | 0.279 | O···H 2.39 Å |
| CC(=O)NCBr with hydrogen sulfide (S) | 0.210 | O···H 2.21 Å |
| bromide ([Br-]) with ethylene (C=C) | 0.188 | Br···H 2.98 Å |
| N/C=C/[C@@H]1CO1 with dimethylamine (CNC) | 0.273 | H···N 2.07 Å |